**Conformers, computed (isolated molecules, atoms numbered as in the SMILES, hydrogens last, ±0.4 kJ/mol)**

N#Cc1cc(C(=O)O)ncn1:

| conformer | shape | relative energy (kJ/mol) |
| --- | --- | --- |
| 1 | C4-C5-C6-O7 0°; C5-C6-O8-H13 0°; hydrogen bond O8-H···N9 2.03 Å | 0.00 |
| 2 | C4-C5-C6-O7 1°; C5-C6-O8-H13 -180° | 9.15 |
| 3 | C4-C5-C6-O7 179°; C5-C6-O8-H13 -180° | 14.14 |

C(#C[C@]12CCCC[C@@H]1CCCSC2)c1cccnc1:

| conformer | shape | relative energy (kJ/mol) |
| --- | --- | --- |
| 1 | C2 on C3 axial; C13 on C3 equatorial; C9 on C8 equatorial | 0.00 |
| 2 | C2 on C3 axial; C13 on C3 equatorial; C9 on C8 equatorial | 7.18 |
| 3 | C2 on C3 axial; C13 on C3 equatorial; C9 on C8 equatorial | 8.70 |
| 4 | differs in other angles | 31.41 |
| 5 | C2 on C3 axial; C13 on C3 equatorial; C9 on C8 equatorial | 32.14 |